Computed conformers (gas phase, atoms numbered as in the SMILES, hydrogens last, ±0.004 eV)

CC(=O)O[C@H](CCF)c1ccc(N)cc1

| conformer | shape | ΔE (eV) |
| --- | --- | --- |
| 1 | C1-C2-O4-C5 -176°; C2-O4-C5-C6 -159°; O4-C5-C6-C7 63°; C5-C6-C7-F8 63°; O4-C5-C9-C10 58° | 0.000 |
| 2 | C1-C2-O4-C5 -179°; C2-O4-C5-C6 -84°; O4-C5-C6-C7 -177°; C5-C6-C7-F8 -60°; O4-C5-C9-C10 50° | 0.021 |
| 3 | C1-C2-O4-C5 -175°; C2-O4-C5-C6 -156°; O4-C5-C6-C7 63°; C5-C6-C7-F8 179°; O4-C5-C9-C10 -116° | 0.029 |
| 4 | C1-C2-O4-C5 -178°; C2-O4-C5-C6 -158°; O4-C5-C6-C7 178°; C5-C6-C7-F8 -176°; O4-C5-C9-C10 -122° | 0.033 |
| 5 | C1-C2-O4-C5 175°; C2-O4-C5-C6 -95°; O4-C5-C6-C7 61°; C5-C6-C7-F8 -75°; O4-C5-C9-C10 -130° | 0.045 |

CC(=O)O[C@H](CCN)[C@H]1CO1

| conformer | shape | ΔE (eV) |
| --- | --- | --- |
| 1 | C1-C2-O4-C5 179°; C2-O4-C5-C6 -102°; O4-C5-C6-C7 67°; C5-C6-C7-N8 62°; C6-C7-N8-H20 162°; hydrogen bond N8-H···O3 2.22 Å | 0.000 |
| 2 | C1-C2-O4-C5 -178°; C2-O4-C5-C6 -84°; O4-C5-C6-C7 178°; C5-C6-C7-N8 -54°; C6-C7-N8-H20 -57° | 0.025 |
| 3 | C1-C2-O4-C5 179°; C2-O4-C5-C6 -104°; O4-C5-C6-C7 63°; C5-C6-C7-N8 62°; C6-C7-N8-H20 54°; hydrogen bond N8-H···O3 2.28 Å | 0.034 |
| 4 | C1-C2-O4-C5 179°; C2-O4-C5-C6 -156°; O4-C5-C6-C7 -174°; C5-C6-C7-N8 -54°; C6-C7-N8-H20 177° | 0.057 |
| 5 | C1-C2-O4-C5 -177°; C2-O4-C5-C6 -104°; O4-C5-C6-C7 65°; C5-C6-C7-N8 177°; C6-C7-N8-H20 67° | 0.076 |

CC(=O)O[C@H](CCN)[C@@H]1CO1

| conformer | shape | ΔE (eV) |
| --- | --- | --- |
| 1 | C1-C2-O4-C5 -175°; C2-O4-C5-C6 -105°; O4-C5-C6-C7 66°; C5-C6-C7-N8 62°; C6-C7-N8-H20 162°; hydrogen bond N8-H···O3 2.23 Å | 0.000 |
| 2 | C1-C2-O4-C5 179°; C2-O4-C5-C6 -151°; O4-C5-C6-C7 -176°; C5-C6-C7-N8 -56°; C6-C7-N8-H20 82° | 0.011 |
| 3 | C1-C2-O4-C5 -176°; C2-O4-C5-C6 -107°; O4-C5-C6-C7 63°; C5-C6-C7-N8 61°; C6-C7-N8-H20 54°; hydrogen bond N8-H···O3 2.28 Å | 0.031 |
| 4 | C1-C2-O4-C5 -178°; C2-O4-C5-C6 -154°; O4-C5-C6-C7 66°; C5-C6-C7-N8 -82°; C6-C7-N8-H20 60° | 0.077 |
| 5 | C1-C2-O4-C5 -179°; C2-O4-C5-C6 -151°; O4-C5-C6-C7 -53°; C5-C6-C7-N8 -67°; C6-C7-N8-H20 -177° | 0.083 |

CC(=O)O[C@H](CCN)N(C)C

| conformer | shape | ΔE (eV) |
| --- | --- | --- |
| 1 | C1-C2-O4-C5 -178°; C2-O4-C5-C6 -89°; O4-C5-C6-C7 -176°; C5-C6-C7-N8 -56°; C6-C7-N8-H20 67° | 0.000 |
| 2 | C1-C2-O4-C5 -178°; C2-O4-C5-C6 -86°; O4-C5-C6-C7 -179°; C5-C6-C7-N8 -177°; C6-C7-N8-H20 -177° | 0.003 |
| 3 | C1-C2-O4-C5 -179°; C2-O4-C5-C6 -86°; O4-C5-C6-C7 174°; C5-C6-C7-N8 74°; C6-C7-N8-H20 -52° | 0.008 |
| 4 | C1-C2-O4-C5 -176°; C2-O4-C5-C6 -85°; O4-C5-C6-C7 -178°; C5-C6-C7-N8 -175°; C6-C7-N8-H20 -59° | 0.024 |
| 5 | C1-C2-O4-C5 -178°; C2-O4-C5-C6 -87°; O4-C5-C6-C7 -178°; C5-C6-C7-N8 96°; C6-C7-N8-H20 77° | 0.109 |

CC(=O)O[C@H](CCO)COc1ccccc1

| conformer | shape | ΔE (eV) |
| --- | --- | --- |
| 1 | C1-C2-O4-C5 -174°; C2-O4-C5-C6 -100°; O4-C5-C6-C7 63°; C5-C6-C7-O8 61°; C6-C7-O8-H25 -79°; hydrogen bond O8-H···O3 1.99 Å | 0.000 |
| 2 | C1-C2-O4-C5 -170°; C2-O4-C5-C6 -104°; O4-C5-C6-C7 63°; C5-C6-C7-O8 60°; C6-C7-O8-H25 -78°; hydrogen bond O8-H···O3 2.00 Å | 0.036 |
| 3 | C1-C2-O4-C5 -177°; C2-O4-C5-C6 -100°; O4-C5-C6-C7 87°; C5-C6-C7-O8 -68°; C6-C7-O8-H25 79°; hydrogen bond O8-H···O3 1.98 Å | 0.124 |
| 4 | C1-C2-O4-C5 -179°; C2-O4-C5-C6 -153°; O4-C5-C6-C7 173°; C5-C6-C7-O8 78°; C6-C7-O8-H25 -70° | 0.144 |
| 5 | C1-C2-O4-C5 -178°; C2-O4-C5-C6 -84°; O4-C5-C6-C7 -59°; C5-C6-C7-O8 -71°; C6-C7-O8-H25 180° | 0.145 |

CC(=O)O[C@H](CCO)Cc1ccc(F)cc1

| conformer | shape | ΔE (eV) |
| --- | --- | --- |
| 1 | C1-C2-O4-C5 -173°; C2-O4-C5-C6 -100°; O4-C5-C6-C7 64°; C5-C6-C7-O8 60°; C6-C7-O8-H25 -79°; hydrogen bond O8-H···O3 2.00 Å | 0.000 |
| 2 | C1-C2-O4-C5 -174°; C2-O4-C5-C6 -133°; O4-C5-C6-C7 71°; C5-C6-C7-O8 68°; C6-C7-O8-H25 -165° | 0.156 |
| 3 | C1-C2-O4-C5 179°; C2-O4-C5-C6 -160°; O4-C5-C6-C7 55°; C5-C6-C7-O8 -80°; C6-C7-O8-H25 48° | 0.160 |
| 4 | C1-C2-O4-C5 -173°; C2-O4-C5-C6 -106°; O4-C5-C6-C7 66°; C5-C6-C7-O8 179°; C6-C7-O8-H25 180° | 0.171 |
| 5 | C1-C2-O4-C5 -179°; C2-O4-C5-C6 -152°; O4-C5-C6-C7 -61°; C5-C6-C7-O8 -76°; C6-C7-O8-H25 -60° | 0.181 |